Electron affinities of radicals (calculated, isolated molecules, 298.15 K, ±0.03 eV)

radical: anion | electron affinity (eV)
- [NH]C(=O)c1ccccc1-c1ccccc1: [NH-]C(=O)c1ccccc1-c1ccccc1 | 3.025